Conformers, computed (isolated molecules, atoms numbered as in the SMILES, hydrogens last, from a machine-learned potential, ±0.1 kcal/mol):

**C[C@H]1N[C@@H]1B(O)O**

| conformer | shape | ΔE (kcal/mol) |
| --- | --- | --- |
| 1 | N3-C4-B5-O6 -6°; C4-B5-O6-H14 6°; C4-B5-O7-H15 179°; hydrogen bond O6-H···N3 2.19 Å | 0.00 |
| 2 | N3-C4-B5-O6 -4°; C4-B5-O6-H14 6°; C4-B5-O7-H15 0°; hydrogen bond O6-H···N3 2.18 Å | 2.41 |
| 3 | N3-C4-B5-O6 -23°; C4-B5-O6-H14 -178°; C4-B5-O7-H15 179° | 4.59 |

**C[C@H]1N[C@H]1C**

| conformer | shape | ΔE (kcal/mol) |
| --- | --- | --- |
| 1 | differs in other angles | 0.00 |
| 2 | differs in other angles | 1.34 |

**C[C@H]1N[C@H]1C(C)(C)C**

| conformer | shape | ΔE (kcal/mol) |
| --- | --- | --- |
| 1 | N3-C4-C5-C6 162° | 0.00 |
| 2 | N3-C4-C5-C6 165° | 2.57 |

**C[C@H]1N[C@@H]1C1CCC1**

| conformer | shape | ΔE (kcal/mol) |
| --- | --- | --- |
| 1 | N3-C4-C5-C6 67° | 0.00 |
| 2 | N3-C4-C5-C6 -43° | 1.12 |
| 3 | N3-C4-C5-C6 -57° | 1.46 |
| 4 | N3-C4-C5-C6 75° | 1.78 |

**C[C@H]1N[C@H]1[C@@H]1CO1**

| conformer | shape | ΔE (kcal/mol) |
| --- | --- | --- |
| 1 | N3-C4-C5-C6 -3° | 0.00 |
| 2 | N3-C4-C5-C6 -122° | 0.15 |
| 3 | N3-C4-C5-C6 -116° | 1.69 |
| 4 | N3-C4-C5-C6 114° | 2.32 |

**C[C@H]1N[C@H]1CC(=O)O**

| conformer | shape | ΔE (kcal/mol) |
| --- | --- | --- |
| 1 | N3-C4-C5-C6 -59°; C4-C5-C6-O7 -133°; C5-C6-O8-H17 -7°; hydrogen bond O8-H···N3 1.87 Å | 0.00 |
| 2 | N3-C4-C5-C6 -88°; C4-C5-C6-O7 -14°; C5-C6-O8-H17 179° | 0.31 |
| 3 | N3-C4-C5-C6 152°; C4-C5-C6-O7 0°; C5-C6-O8-H17 -180° | 0.35 |
| 4 | N3-C4-C5-C6 150°; C4-C5-C6-O7 -114°; C5-C6-O8-H17 -179° | 1.05 |